Heats of reaction (calculated, gas phase, 298.15 K, from a machine-learned potential, ±0.03 eV)

reaction	type	heat of reaction (eV)	Gibbs energy of reaction (eV)
C=CC1CC(C(=O)O)C(=O)O1 ⇌ C=CC1CCC(=O)O1 + carbon dioxide, O=C=O	loss of carbon dioxide	-0.316	-0.799
C=CC1CC(C(=O)O)C(=O)O1 + methanol, CO ⇌ C=CC1CC(C(=O)OC)C(=O)O1 + water, O	esterification with methanol	-0.187	-0.156
C=CC1CC(C(=O)O)C(=O)O1 + hydrogen chloride, Cl ⇌ O=C(O)C1CC(CCCl)OC1=O	addition of hydrogen chloride to the C=C bond	-0.661	-0.197
C=CC1CC(C(=O)O)C(=O)O1 + hydrogen bromide, Br ⇌ O=C(O)C1CC(CCBr)OC1=O	addition of hydrogen bromide to the C=C bond	-0.762	-0.291
C=CC1CC(C(=O)O)OC1=O + hydrogen bromide, Br ⇌ O=C1OC(C(=O)O)CC1CCBr	addition of hydrogen bromide to the C=C bond	-0.781	-0.295
C=CC1CC(C(=O)O)OC1=O + hydrogen chloride, Cl ⇌ CC(Cl)C1CC(C(=O)O)OC1=O	addition of hydrogen chloride to the C=C bond	-0.781	-0.300
C=CC1CC(C(=O)O)OC1=O + hydrogen bromide, Br ⇌ CC(Br)C1CC(C(=O)O)OC1=O	addition of hydrogen bromide to the C=C bond	-0.869	-0.381
C=CC1CC(C(=O)O)OC1=O + methanol, CO ⇌ C=CC1CC(C(=O)OC)OC1=O + water, O	esterification with methanol	-0.255	-0.188
C=CC1CC(C(C)=O)OC1=O + hydrogen chloride, Cl ⇌ CC(=O)C1CC(C(C)Cl)C(=O)O1	addition of hydrogen chloride to the C=C bond	-0.787	-0.328
C=CC1CC(C(C)=O)OC1=O + methanol, CO ⇌ C=CC1CC(C(C)(O)OC)OC1=O	addition of methanol to the carbonyl group	-0.488	0.081
C=CC1CC(C(C)=O)OC1=O + 1,3-butadiene, C=CC=C ⇌ CC(=O)C1CC(C2CC=CCC2)C(=O)O1	Diels-Alder reaction with 1,3-butadiene	-1.755	-1.125
C=CC1CC(C(C)=O)OC1=O + water, O ⇌ CC(=O)C1CC(C(C)O)C(=O)O1	addition of water to the C=C bond	-0.564	-0.084
C=CC1CC(C(N)=O)C(=O)O1 + water, O ⇌ CC(O)C1CC(C(N)=O)C(=O)O1	addition of water to the C=C bond	-0.616	-0.123
C=CC1CC(C(N)=O)C(=O)O1 + hydrogen chloride, Cl ⇌ CC(Cl)C1CC(C(N)=O)C(=O)O1	addition of hydrogen chloride to the C=C bond	-0.777	-0.301
C=CC1CC(C(N)=O)C(=O)O1 + chlorine, ClCl ⇌ C=CC1CC(Cl)(C(N)=O)C(=O)O1 + hydrogen chloride, Cl	chlorination of a saturated carbon	-1.075	-1.059
C=CC1CC(C(N)=O)C(=O)O1 + bromine, BrBr ⇌ NC(=O)C1CC(C(Br)CBr)OC1=O	addition of bromine to the C=C bond	-1.276	-0.764
C=CC1CC(C(N)=O)OC1=O + methane, C ⇌ C=CC1CC(C)OC1=O + formamide, NC=O	exchange of groups with methane	0.313	0.209
C=CC1CC(C(N)=O)OC1=O + 1,3-butadiene, C=CC=C ⇌ NC(=O)C1CC(C2CC=CCC2)C(=O)O1	Diels-Alder reaction with 1,3-butadiene	-1.755	-1.109
C=CC1CC(C(N)=O)OC1=O + chlorine, ClCl ⇌ C=CC1(Cl)CC(C(N)=O)OC1=O + hydrogen chloride, Cl	chlorination of a saturated carbon	-1.179	-1.148
C=CC1CC(C(N)=O)OC1=O + hydrogen chloride, Cl ⇌ NC(=O)C1CC(CCCl)C(=O)O1	addition of hydrogen chloride to the C=C bond	-0.652	-0.185
C=CC1CC(C)C(=O)O1 + chlorine, ClCl ⇌ C=CC1CC(C)(Cl)C(=O)O1 + hydrogen chloride, Cl	chlorination of a saturated carbon	-1.260	-1.235
C=CC1CC(C)C(=O)O1 + hydrogen chloride, Cl ⇌ CC1CC(CCCl)OC1=O	addition of hydrogen chloride to the C=C bond	-0.708	-0.251
C=CC1CC(C)C(=O)O1 + hydrogen, [H][H] ⇌ CCC1CC(C)C(=O)O1	hydrogenation of the C=C bond	-1.381	-1.015
C=CC1CC(C)C(=O)O1 + hydrogen bromide, Br ⇌ CC1CC(CCBr)OC1=O	addition of hydrogen bromide to the C=C bond	-0.802	-0.340